Enthalpies of homolysis (computed, isolated molecules, 298.15 K, some bonds left out, ±0.5 kcal/mol)

C#CC(N)C(=O)OCS

| bond | radicals formed | enthalpy of homolysis (kcal/mol) |
| --- | --- | --- |
| C-N | C#C[CH]C(=O)OCS + amino radical, [NH2] | 70.1 |
| C-C | C#C[CH]N + O=[C]OCS | 73.1 |
| C-H | C#C[C](N)C(=O)OCS + hydrogen atom, [H] | 73.4 |
| C-S | C#CC(N)C(=O)O[CH2] + sulfanyl radical, [SH] | 74.8 |
| S-H | C#CC(N)C(=O)OC[S] + hydrogen atom, [H] | 87.9 |
| C-H | C#CC(N)C(=O)O[CH]S + hydrogen atom, [H] | 97.2 |
| C-O | C#CC(N)[C]=O + [O]CS | 99.0 |
| C-C | [C]#C + N[CH]C(=O)OCS | 100.9 |
| N-H | C#CC([NH])C(=O)OCS + hydrogen atom, [H] | 103.0 |
| C-H | [C]#CC(N)C(=O)OCS + hydrogen atom, [H] | 133.2 |

CC1CCN(O)CC1

| bond | radicals formed | enthalpy of homolysis (kcal/mol) |
| --- | --- | --- |
| N-O | CC1CC[N]CC1 + hydroxyl radical, [OH] | 63.5 |
| O-H | CC1CCN([O])CC1 + hydrogen atom, [H] | 74.7 |
| C-C | methyl radical, [CH3] + ON1CC[CH]CC1 | 89.6 |
| C-H | CC1C[CH]N(O)CC1 + hydrogen atom, [H] | 95.2 |
| C-H | C[C]1CCN(O)CC1 + hydrogen atom, [H] | 97.5 |
| C-H | CC1[CH]CN(O)CC1 + hydrogen atom, [H] | 100.4 |
| C-H | [CH2]C1CCN(O)CC1 + hydrogen atom, [H] | 101.9 |

N#CCc1ccno1

| bond | radicals formed | enthalpy of homolysis (kcal/mol) |
| --- | --- | --- |
| C-H | N#C[CH]c1ccno1 + hydrogen atom, [H] | 83.1 |
| C-C | [CH2]C#N + [c]1ccno1 | 101.8 |
| C-C | [C]#N + [CH2]c1ccno1 | 105.2 |
| C-H | N#CCc1c[c]no1 + hydrogen atom, [H] | 117.3 |
| C-H | N#CCc1[c]cno1 + hydrogen atom, [H] | 122.6 |

O=Cc1nc2ccc(CO)cc2[nH]1

| bond | radicals formed | enthalpy of homolysis (kcal/mol) |
| --- | --- | --- |
| C-O | [CH2]c1ccc2nc(C=O)[nH]c2c1 + hydroxyl radical, [OH] | 80.4 |
| C-H | O=Cc1nc2ccc([CH]O)cc2[nH]1 + hydrogen atom, [H] | 81.5 |
| C-H | O=[C]c1nc2ccc(CO)cc2[nH]1 + hydrogen atom, [H] | 94.6 |
| C-C | O=Cc1nc2cc[c]cc2[nH]1 + [CH2]O | 99.7 |
| C-C | formyl radical, [CH]=O + OCc1ccc2n[c][nH]c2c1 | 103.8 |
| N-H | O=CC1=Nc2ccc(CO)cc2[N]1 + hydrogen atom, [H] | 104.3 |
| O-H | [O]Cc1ccc2nc(C=O)[nH]c2c1 + hydrogen atom, [H] | 104.7 |
| C-H | O=Cc1nc2c[c]c(CO)cc2[nH]1 + hydrogen atom, [H] | 113.1 |
| C-H | O=Cc1nc2[c]cc(CO)cc2[nH]1 + hydrogen atom, [H] | 114.8 |
| C-H | O=Cc1nc2ccc(CO)[c]c2[nH]1 + hydrogen atom, [H] | 114.9 |

CC1CC(C(=O)O)CCC1=O

| bond | radicals formed | enthalpy of homolysis (kcal/mol) |
| --- | --- | --- |
| C-C | methyl radical, [CH3] + O=C1[CH]CC(C(=O)O)CC1 | 81.4 |
| C-H | C[C]1CC(C(=O)O)CCC1=O + hydrogen atom, [H] | 87.5 |
| C-H | CC1C[C](C(=O)O)CCC1=O + hydrogen atom, [H] | 91.2 |
| C-C | CC1C[CH]CCC1=O + O=[C]O | 91.4 |
| C-H | CC1CC(C(=O)O)C[CH]C1=O + hydrogen atom, [H] | 92.0 |
| C-H | CC1CC(C(=O)O)[CH]CC1=O + hydrogen atom, [H] | 99.2 |
| C-H | CC1[CH]C(C(=O)O)CCC1=O + hydrogen atom, [H] | 99.3 |
| C-H | [CH2]C1CC(C(=O)O)CCC1=O + hydrogen atom, [H] | 101.9 |
| C-O | CC1CC([C]=O)CCC1=O + hydroxyl radical, [OH] | 109.0 |
| O-H | CC1CC(C([O])=O)CCC1=O + hydrogen atom, [H] | 109.1 |

OC(CCl)CBr

| bond | radicals formed | enthalpy of homolysis (kcal/mol) |
| --- | --- | --- |
| C-Br | [CH2]C(O)CCl + bromine atom, [Br] | 71.4 |
| C-C | O[CH]CBr + [CH2]Cl | 82.3 |
| C-Cl | [CH2]C(O)CBr + chlorine atom, [Cl] | 85.1 |
| C-C | O[CH]CCl + [CH2]Br | 85.8 |
| C-H | O[C](CCl)CBr + hydrogen atom, [H] | 90.8 |
| C-O | hydroxyl radical, [OH] + ClC[CH]CBr | 93.9 |
| C-H | OC([CH]Cl)CBr + hydrogen atom, [H] | 99.1 |
| C-H | OC([CH]Br)CCl + hydrogen atom, [H] | 100.3 |
| O-H | [O]C(CCl)CBr + hydrogen atom, [H] | 109.5 |

OCc1ccc(Br)o1

| bond | radicals formed | enthalpy of homolysis (kcal/mol) |
| --- | --- | --- |
| C-O | hydroxyl radical, [OH] + [CH2]c1ccc(Br)o1 | 77.2 |
| C-H | O[CH]c1ccc(Br)o1 + hydrogen atom, [H] | 80.9 |
| C-Br | OCc1cc[c]o1 + bromine atom, [Br] | 86.0 |
| O-H | [O]Cc1ccc(Br)o1 + hydrogen atom, [H] | 106.3 |
| C-C | [CH2]O + Brc1cc[c]o1 | 108.5 |
| C-H | OCc1[c]cc(Br)o1 + hydrogen atom, [H] | 120.0 |
| C-H | OCc1c[c]c(Br)o1 + hydrogen atom, [H] | 121.1 |

CC(=O)C(C)CCN(C)C

| bond | radicals formed | enthalpy of homolysis (kcal/mol) |
| --- | --- | --- |
| C-N | C[N]CCC(C)C(C)=O + methyl radical, [CH3] | 79.2 |
| C-C | C[CH]C(C)=O + [CH2]CN(C)C | 81.6 |
| C-N | [CH2]CC(C)C(C)=O + C[N]C | 81.6 |
| C-C | CC(=O)[CH]CCN(C)C + methyl radical, [CH3] | 82.6 |
| C-C | [CH2]C(C)C(C)=O + [CH2]N(C)C | 84.0 |
| C-C | acetyl radical, C[C]=O + C[CH]CCN(C)C | 84.1 |
| C-C | methyl radical, [CH3] + CC([C]=O)CCN(C)C | 85.6 |
| C-H | C[C](CCN(C)C)C(C)=O + hydrogen atom, [H] | 89.2 |
| C-H | [CH2]N(C)CCC(C)C(C)=O + hydrogen atom, [H] | 93.7 |
| C-H | CC(=O)C(C)C[CH]N(C)C + hydrogen atom, [H] | 94.3 |
| C-H | [CH2]C(=O)C(C)CCN(C)C + hydrogen atom, [H] | 96.5 |
| C-H | CC(=O)C(C)[CH]CN(C)C + hydrogen atom, [H] | 100.0 |
| C-H | [CH2]C(CCN(C)C)C(C)=O + hydrogen atom, [H] | 101.6 |